Bond strengths, calculated (gas phase, 298.15 K, some bonds left out, from a machine-learned potential, ±0.02 eV)

**CSc1ccc(S(C)(=O)=O)[nH]1**

| bond | radicals formed | bond dissociation enthalpy (eV) |
| --- | --- | --- |
| C-H | CSc1c[c]c(S(C)(=O)=O)[nH]1 + [H] | 5.214 |
| C-H | CSc1[c]cc(S(C)(=O)=O)[nH]1 + [H] | 5.207 |
| C-H | [CH2]S(=O)(=O)c1ccc(SC)[nH]1 + [H] | 4.490 |
| C-H | [CH2]Sc1ccc(S(C)(=O)=O)[nH]1 + [H] | 4.151 |
| C-S | C[S] + CS(=O)(=O)c1cc[c][nH]1 | 4.068 |
| C-S | CSc1cc[c][nH]1 + C[S](=O)=O | 3.896 |
| N-H | CSC1=CC=C(S(C)(=O)=O)[N]1 + [H] | 3.854 |
| C-S | CSc1ccc([S](=O)=O)[nH]1 + [CH3] | 3.140 |
| C-S | [CH3] + CS(=O)(=O)c1ccc([S])[nH]1 | 2.658 |

**O=CC(Cc1ccc(Cl)cc1)c1ccco1**

| bond | radicals formed | bond dissociation enthalpy (eV) |
| --- | --- | --- |
| C-H | O=CC(Cc1ccc(Cl)cc1)c1[c]cco1 + [H] | 5.215 |
| C-H | O=CC(Cc1ccc(Cl)cc1)c1c[c]co1 + [H] | 5.208 |
| C-H | O=CC(Cc1ccc(Cl)cc1)c1cc[c]o1 + [H] | 5.204 |
| C-H | O=CC(Cc1c[c]c(Cl)cc1)c1ccco1 + [H] | 4.958 |
| C-H | O=CC(Cc1[c]cc(Cl)cc1)c1ccco1 + [H] | 4.887 |
| C-C | [CH2]C(C=O)c1ccco1 + Clc1cc[c]cc1 | 4.564 |
| C-C | O=C[CH]Cc1ccc(Cl)cc1 + [c]1ccco1 | 4.433 |
| C-Cl | O=CC(Cc1cc[c]cc1)c1ccco1 + [Cl] | 4.216 |
| C-H | O=[C]C(Cc1ccc(Cl)cc1)c1ccco1 + [H] | 3.912 |
| C-H | O=CC([CH]c1ccc(Cl)cc1)c1ccco1 + [H] | 3.871 |
| C-H | O=C[C](Cc1ccc(Cl)cc1)c1ccco1 + [H] | 3.310 |
| C-C | [CH]=O + Clc1ccc(C[CH]c2ccco2)cc1 | 2.949 |
| C-C | O=C[CH]c1ccco1 + [CH2]c1ccc(Cl)cc1 | 2.416 |

**NC1CCN(S)C(=O)C1**

| bond | radicals formed | bond dissociation enthalpy (eV) |
| --- | --- | --- |
| N-H | [NH]C1CCN(S)C(=O)C1 + [H] | 4.385 |
| C-H | NC1[CH]CN(S)C(=O)C1 + [H] | 4.363 |
| C-H | NC1[CH]C(=O)N(S)CC1 + [H] | 4.096 |
| C-H | NC1C[CH]N(S)C(=O)C1 + [H] | 3.989 |
| C-H | N[C]1CCN(S)C(=O)C1 + [H] | 3.958 |
| C-N | [NH2] + O=C1C[CH]CCN1S | 3.759 |
| S-H | NC1CCN([S])C(=O)C1 + [H] | 3.278 |
| N-S | NC1CC[N]C(=O)C1 + [SH] | 2.967 |

**CN(C)N1CCC(C2CC2)CC1**

| bond | radicals formed | bond dissociation enthalpy (eV) |
| --- | --- | --- |
| C-H | CN(C)N1CCC(C2[CH]C2)CC1 + [H] | 4.456 |
| C-H | CN(C)N1CCC([C]2CC2)CC1 + [H] | 4.362 |
| C-H | CN(C)N1C[CH]C(C2CC2)CC1 + [H] | 4.098 |
| C-C | CN(C)N1CC[CH]CC1 + [CH]1CC1 | 4.016 |
| C-H | CN(C)N1CC[C](C2CC2)CC1 + [H] | 3.923 |
| C-H | CN(C)N1[CH]CC(C2CC2)CC1 + [H] | 3.741 |
| C-N | [CH3] + C[N]N1CCC(C2CC2)CC1 | 2.504 |
| N-N | C[N]C + C1CC(C2CC2)CC[N]1 | 2.241 |